Computed geometry (isolated molecules, Å, at the energy minimum)

25
C9H15P
H -0.0459 -0.1709 2.0344
H -4.3293 -2.8462 -0.1801
H 2.7364 3.4344 -0.6428
C 1.3239 -0.0321 -0.4823
C -2.5088 -1.9339 0.3889
H 2.2596 -0.8527 1.3521
H -2.3074 -0.8320 2.2343
C -0.1141 2.3070 -0.8780
C -3.7959 -2.2641 0.5564
C -0.4722 -0.7766 1.2435
H 0.0398 2.0981 -1.9380
H 3.6134 1.9227 -0.4114
H -4.3404 -1.9543 1.4388
H -1.0413 1.8356 -0.5535
C -1.7598 -1.1467 1.3532
C 0.4339 -1.1083 0.1305
H 0.0673 -1.8329 -0.5813
H 1.4685 -0.1300 -1.5539
P 1.2669 1.6710 0.1512
H -0.2115 3.3831 -0.7387
C 2.6882 2.3558 -0.7891
H -1.9996 -2.2597 -0.5092
H 2.6069 2.1461 -1.8569
C 1.9199 -1.1245 0.3623
H 2.5015 -1.8888 -0.1303

Structure: C=C/C=C\[C@@H]1C[C@@H]1P(C)C

25
C9H15P
C 3.9838 1.9196 1.0155
C 2.8876 1.1557 0.9223
H -4.5445 -0.2898 -0.5902
H 0.0503 -2.8462 0.3972
H -0.8904 -2.0287 1.7320
H 0.3693 0.0619 1.3722
H 1.7483 -1.5307 -0.9128
H -0.7317 -1.1520 -1.2371
H 4.8434 1.7396 0.3835
C 2.7688 0.0523 -0.0152
C -0.8594 -0.9073 -0.1868
C -3.6054 -0.8411 -0.6280
H -1.9211 1.0940 -1.9735
C 0.4322 -0.6697 0.5791
H -2.9369 2.1249 -0.9462
C -2.0651 1.4716 -0.9600
C 1.6980 -0.7458 -0.1650
H 4.0444 2.7349 1.7204
H 2.0472 1.3670 1.5715
C -0.3610 -1.9301 0.7952
P -2.2980 0.1073 0.2471
H -3.7543 -1.7975 -0.1286
H 3.6316 -0.1292 -0.6457
H -3.3429 -1.0217 -1.6716
H -1.1945 2.0611 -0.6756

Structure: C=C/C=C\[C@@H]1C[C@H]1P(C)C

49
C19H26N2O2
C -1.1026 1.8083 -1.6460
O -2.0825 -0.3586 -1.9590
C -1.6239 0.3219 1.6338
H 2.1703 -3.4323 1.0304
C -2.2503 3.5723 -1.1777
H -0.0921 2.1930 -1.7760
C 1.2001 -1.7556 0.0757
C -2.1479 2.6370 -2.4084
H 4.0379 0.2615 0.1589
C 1.3481 -3.2644 0.3340
O 0.0712 -0.1693 -1.3048
C 0.3764 0.3758 3.5474
H -0.8403 -1.8795 -0.5992
H 0.5515 -4.3645 -2.6914
N -0.9502 2.5595 0.8560
C -1.4619 -0.7385 2.5152
H -2.6021 1.7868 -0.1013
H 0.3239 3.9849 1.7179
C -1.7304 2.3909 -0.3376
H -1.5306 4.3840 -1.2573
C 1.5776 -4.0438 -0.9526
H -3.2219 3.9779 -0.9077
H 1.1041 2.9598 0.4986
C 0.1743 3.4719 0.7697
H -0.3420 -1.5580 4.1625
N 0.4706 -3.7865 -1.8672
C 0.1274 -1.5724 -0.9962
C 2.5088 -1.1180 -0.2904
H 0.9027 2.2791 2.7610
H 3.0130 -1.4687 -1.1843
H -2.4043 0.2414 0.8937
H -1.8375 3.0780 -3.3508
H 0.8418 -1.2741 0.9884
H 0.4315 -3.6339 0.7986
C -1.1160 0.3173 -1.7000
C 3.0841 -0.1630 0.4390
H 2.6055 0.2170 1.3332
H -2.1261 -1.5880 2.4300
H -0.4084 -2.2367 -2.9552
C 0.4079 -2.3823 -2.2499
H 2.5493 -3.7670 -1.3879
H 1.1666 0.4138 4.2848
C -0.4634 -0.7278 3.4824
H -0.0360 4.2290 0.0227
H -3.0552 2.0544 -2.5528
H 1.6076 -5.1114 -0.7380
C 0.2252 1.4451 2.6725
C -0.7882 1.4521 1.6989
H 1.3365 -2.0184 -2.7134

Structure: C=C[C@@H]1CCNC[C@@H]1OC(=O)[C@H]1CC[C@@H]1N(C)c1ccccc1